# Conformers, computed (gas phase, atoms numbered as in the SMILES, hydrogens last, ±0.4 kJ/mol)

## N#CCNC(=O)c1cccc(CN)c1

conformer	shape	energy above the lowest (kJ/mol)
1	C2-C3-N4-C5 91°; C3-N4-C5-O6 7°; N4-C5-C7-C8 161°; C10-C11-C12-N13 -141°; C11-C12-N13-H23 68°	0.0
2	C2-C3-N4-C5 174°; C3-N4-C5-O6 -5°; N4-C5-C7-C8 -162°; C10-C11-C12-N13 -150°; C11-C12-N13-H23 69°	1.4
3	C2-C3-N4-C5 -88°; C3-N4-C5-O6 -7°; N4-C5-C7-C8 22°; C10-C11-C12-N13 38°; C11-C12-N13-H23 68°	1.6
4	C2-C3-N4-C5 88°; C3-N4-C5-O6 8°; N4-C5-C7-C8 -24°; C10-C11-C12-N13 -92°; C11-C12-N13-H23 -59°	3.6
5	C2-C3-N4-C5 -175°; C3-N4-C5-O6 6°; N4-C5-C7-C8 -23°; C10-C11-C12-N13 -91°; C11-C12-N13-H23 -59°	3.8

## N#CCC(=O)/C=C/[C@@H](O)c1ccc(N)cc1

conformer	shape	energy above the lowest (kJ/mol)
1	C2-C3-C4-O5 -119°; C3-C4-C6-C7 6°; C6-C7-C8-O9 -1°; C7-C8-O9-H22 92°; C7-C8-C10-C11 158°	0.0
2	C2-C3-C4-O5 -119°; C3-C4-C6-C7 4°; C6-C7-C8-O9 -4°; C7-C8-O9-H22 163°; C7-C8-C10-C11 122°	0.0
3	C2-C3-C4-O5 134°; C3-C4-C6-C7 175°; C6-C7-C8-O9 -9°; C7-C8-O9-H22 163°; C7-C8-C10-C11 118°	0.3
4	C2-C3-C4-O5 121°; C3-C4-C6-C7 -2°; C6-C7-C8-O9 -3°; C7-C8-O9-H22 170°; C7-C8-C10-C11 111°	0.7
5	C2-C3-C4-O5 -137°; C3-C4-C6-C7 175°; C6-C7-C8-O9 -4°; C7-C8-O9-H22 169°; C7-C8-C10-C11 -68°	2.0